Effects of one substituent (computed, isolated molecules, 298.15 K, from a machine-learned potential, ±0.6 kcal/mol):

Bond dissociation enthalpy

| substituent | molecule | product | bond dissociation enthalpy (kcal/mol) |
| --- | --- | --- | --- |
| tert-butyl | C=CCCC(C=C)C(C)(C)C | C=CC[CH]C(C=C)C(C)(C)C + [H] | 98.2 |
| dihydroxyboryl | C=CCCC(C=C)B(O)O | C=CC[CH]C(C=C)B(O)O + [H] | 98.8 |
| chloro | C=CCCC(Cl)C=C | C=CC[CH]C(Cl)C=C + [H] | 99.0 |
| ethyl | C=CCCC(C=C)CC | C=CC[CH]C(C=C)CC + [H] | 99.1 |
| methoxymethyl | C=CCCC(C=C)COC | C=CC[CH]C(C=C)COC + [H] | 99.4 |
| aminomethyl | C=CCCC(C=C)CN | C=CC[CH]C(C=C)CN + [H] | 99.4 |
| 4-(trifluoromethyl)phenyl | C=CCCC(C=C)c1ccc(C(F)(F)F)cc1 | C=CC[CH]C(C=C)c1ccc(C(F)(F)F)cc1 + [H] | 99.7 |
| isopropenyl | C=CCCC(C=C)C(=C)C | C=CC[CH]C(C=C)C(=C)C + [H] | 99.7 |
| methylsulfonyl | C=CCCC(C=C)S(C)(=O)=O | C=CC[CH]C(C=C)S(C)(=O)=O + [H] | 99.7 |
| formyl | C=CCCC(C=C)C=O | C=CC[CH]C(C=C)C=O + [H] | 99.8 |
| ethynyl | C#CC(C=C)CCC=C | C#CC([CH]CC=C)C=C + [H] | 100.2 |
| hydroxy | C=CCCC(O)C=C | C=CC[CH]C(O)C=C + [H] | 100.4 |

Deprotonation enthalpy

| substituent | molecule | product | deprotonation enthalpy (kcal/mol) |
| --- | --- | --- | --- |
| carboxy | O=C(O)CNc1cccc(O)c1 | O=C(O)C[N-]c1cccc(O)c1 | 342.3 |
| nitro | O=[N+]([O-])CNc1cccc(O)c1 | O=[N+]([O-])C[N-]c1cccc(O)c1 | 347.5 |
| cyano | N#CCNc1cccc(O)c1 | N#CC[N-]c1cccc(O)c1 | 349.3 |
| acetamido | CC(=O)NCNc1cccc(O)c1 | CC(=O)NC[N-]c1cccc(O)c1 | 354.4 |
| acetoxy | CC(=O)OCNc1cccc(O)c1 | CC(=O)OC[N-]c1cccc(O)c1 | 357.0 |
| hydroxy | OCNc1cccc(O)c1 | OC[N-]c1cccc(O)c1 | 357.5 |
| phenyl | Oc1cccc(NCc2ccccc2)c1 | Oc1cccc([N-]Cc2ccccc2)c1 | 358.4 |
| methoxy | COCNc1cccc(O)c1 | COC[N-]c1cccc(O)c1 | 358.7 |
| aminomethyl | NCCNc1cccc(O)c1 | NCC[N-]c1cccc(O)c1 | 358.8 |
| dimethylamino | CN(C)CNc1cccc(O)c1 | CN(C)C[N-]c1cccc(O)c1 | 359.9 |
| cyclopropyl | Oc1cccc(NCC2CC2)c1 | Oc1cccc([N-]CC2CC2)c1 | 360.5 |
| H | CNc1cccc(O)c1 | C[N-]c1cccc(O)c1 | 363.1 |

Oxime formation with NO

| substituent | molecule | product | reaction enthalpy (kcal/mol) |
| --- | --- | --- | --- |
| H | COC(=O)CC=O | COC(=O)CC=NO + O | -14.7 |
| cyanomethyl | COC(=O)CC(=O)CC#N | COC(=O)CC(CC#N)=NO + O | -12.5 |
| chloromethyl | COC(=O)CC(=O)CCl | COC(=O)CC(CCl)=NO + O | -12.4 |
| methyl | COC(=O)CC(C)=O | COC(=O)CC(C)=NO + O | -11.8 |
| benzyl | COC(=O)CC(=O)Cc1ccccc1 | COC(=O)CC(Cc1ccccc1)=NO + O | -11.8 |
| carboxymethyl | COC(=O)CC(=O)CC(=O)O | COC(=O)CC(CC(=O)O)=NO + O | -11.8 |
| phenyl | COC(=O)CC(=O)c1ccccc1 | COC(=O)CC(=NO)c1ccccc1 + O | -10.5 |